**Calculated conformers (isolated molecules, atoms numbered as in the SMILES, hydrogens last, ±0.4 kJ/mol)**

**CC(=O)N[C@@H]1C[C@@H](N)[C@@H](CN)[C@H]1C#N**

| conformer | shape | relative energy (kJ/mol) |
| --- | --- | --- |
| 1 | C1-C2-N4-C5 -180°; C2-N4-C5-C6 63°; C6-C7-N8-H23 -61°; C7-C9-C10-N11 -52°; C9-C10-N11-H28 -180° | 0.00 |
| 2 | C1-C2-N4-C5 174°; C2-N4-C5-C6 -174°; C6-C7-N8-H23 179°; C7-C9-C10-N11 -59°; C9-C10-N11-H28 177° | 6.06 |
| 3 | C1-C2-N4-C5 176°; C2-N4-C5-C6 -172°; C6-C7-N8-H23 53°; C7-C9-C10-N11 -59°; C9-C10-N11-H28 75° | 7.59 |
| 4 | C1-C2-N4-C5 -179°; C2-N4-C5-C6 64°; C6-C7-N8-H23 62°; C7-C9-C10-N11 -179°; C9-C10-N11-H28 -170° | 9.19 |
| 5 | C1-C2-N4-C5 176°; C2-N4-C5-C6 58°; C6-C7-N8-H23 -50°; C7-C9-C10-N11 -78°; C9-C10-N11-H28 57° | 10.01 |

**CC(=O)N[C@@H]1C[C@H](N)[C@@H](CN)[C@@H]1C#N**

| conformer | shape | relative energy (kJ/mol) |
| --- | --- | --- |
| 1 | C1-C2-N4-C5 -169°; C2-N4-C5-C6 -172°; C6-C7-N8-H23 63°; C7-C9-C10-N11 -61°; C9-C10-N11-H28 -69° | 0.00 |
| 2 | C1-C2-N4-C5 175°; C2-N4-C5-C6 -89°; C6-C7-N8-H23 -51°; C7-C9-C10-N11 -177°; C9-C10-N11-H28 68° | 3.54 |
| 3 | C1-C2-N4-C5 -168°; C2-N4-C5-C6 -166°; C6-C7-N8-H23 -177°; C7-C9-C10-N11 60°; C9-C10-N11-H28 162° | 6.75 |
| 4 | C1-C2-N4-C5 -169°; C2-N4-C5-C6 -172°; C6-C7-N8-H23 -52°; C7-C9-C10-N11 -172°; C9-C10-N11-H28 -60° | 7.13 |
| 5 | C1-C2-N4-C5 174°; C2-N4-C5-C6 40°; C6-C7-N8-H23 64°; C7-C9-C10-N11 -68°; C9-C10-N11-H28 -76°; hydrogen bond N8-H···O3 2.23 Å | 7.40 |

**CC#CC[C@@](N)(O)SC**

| conformer | shape | relative energy (kJ/mol) |
| --- | --- | --- |
| 1 | C3-C4-C5-N6 58°; C4-C5-N6-H15 59°; C4-C5-O7-H17 179°; C4-C5-S8-C9 -48° | 0.00 |
| 2 | C3-C4-C5-N6 -68°; C4-C5-N6-H15 52°; C4-C5-O7-H17 -45°; C4-C5-S8-C9 -77° | 0.46 |
| 3 | C3-C4-C5-N6 -49°; C4-C5-N6-H15 -73°; C4-C5-O7-H17 -156°; C4-C5-S8-C9 -168° | 1.58 |
| 4 | C3-C4-C5-N6 57°; C4-C5-N6-H15 -47°; C4-C5-O7-H17 -85°; C4-C5-S8-C9 -69° | 2.47 |
| 5 | C3-C4-C5-N6 58°; C4-C5-N6-H15 -66°; C4-C5-O7-H17 -164°; C4-C5-S8-C9 -168° | 2.93 |

**O=C(Oc1ccncc1)c1cnncn1**

| conformer | shape | relative energy (kJ/mol) |
| --- | --- | --- |
| 1 | O1-C2-O3-C4 -1°; C2-O3-C4-C5 133°; O1-C2-C10-C11 -1° | 0.00 |
| 2 | O1-C2-O3-C4 2°; C2-O3-C4-C5 52°; O1-C2-C10-C11 -179° | 4.65 |
| 3 | O1-C2-O3-C4 0°; C2-O3-C4-C5 -5°; O1-C2-C10-C11 -177° | 7.21 |

**CO[C@@H]1CC[C@H](C)[C@@H](Cc2ccccc2)C1**

| conformer | shape | relative energy (kJ/mol) |
| --- | --- | --- |
| 1 | C1-O2-C3-C4 -175°; C6-C8-C9-C10 -177°; C8-C9-C10-C11 70°; O2 on C3 axial; C7 on C6 equatorial; C9 on C8 equatorial | 0.00 |
| 2 | C1-O2-C3-C4 -73°; C6-C8-C9-C10 -179°; C8-C9-C10-C11 -109°; O2 on C3 axial; C7 on C6 equatorial; C9 on C8 equatorial | 3.36 |
| 3 | C1-O2-C3-C4 -169°; C6-C8-C9-C10 66°; C8-C9-C10-C11 93°; O2 on C3 axial; C7 on C6 equatorial; C9 on C8 equatorial | 4.43 |
| 4 | C1-O2-C3-C4 -71°; C6-C8-C9-C10 -82°; C8-C9-C10-C11 128°; O2 on C3 axial; C7 on C6 equatorial; C9 on C8 equatorial | 9.26 |
| 5 | C1-O2-C3-C4 -164°; C6-C8-C9-C10 -81°; C8-C9-C10-C11 129°; O2 on C3 axial; C7 on C6 equatorial; C9 on C8 equatorial | 9.92 |

**CO[C@@H]1CC[C@H](C)[C@H](Cc2ccccc2)C1**

| conformer | shape | relative energy (kJ/mol) |
| --- | --- | --- |
| 1 | C1-O2-C3-C4 -165°; C6-C8-C9-C10 167°; C8-C9-C10-C11 103°; O2 on C3 equatorial; C7 on C6 axial; C9 on C8 equatorial | 0.00 |
| 2 | C1-O2-C3-C4 -74°; C6-C8-C9-C10 57°; C8-C9-C10-C11 -117°; O2 on C3 equatorial; C7 on C6 axial; C9 on C8 equatorial | 0.50 |
| 3 | C1-O2-C3-C4 -165°; C6-C8-C9-C10 57°; C8-C9-C10-C11 -117°; O2 on C3 equatorial; C7 on C6 axial; C9 on C8 equatorial | 0.62 |
| 4 | C1-O2-C3-C4 -74°; C6-C8-C9-C10 165°; C8-C9-C10-C11 101°; O2 on C3 equatorial; C7 on C6 axial; C9 on C8 equatorial | 1.15 |
| 5 | C1-O2-C3-C4 -153°; C6-C8-C9-C10 177°; C8-C9-C10-C11 123°; O2 on C3 axial; C7 on C6 equatorial; C9 on C8 axial | 2.78 |